Vibrations of FC(F)(F)[C@H]1CCC=C[C@@H]1Br, C7H8BrF3, computed (gas phase, harmonic)

Harmonic vibrations (cm^-1): 48, 75, 146, 164, 178, 233, 283, 319, 385, 414, 492, 527, 563, 590, 646, 701, 749, 783, 840, 876, 919, 954, 990, 1002, 1050, 1086, 1131, 1154, 1173, 1195, 1213, 1227, 1272, 1305, 1343, 1357, 1383, 1396, 1424, 1434, 1487, 1500, 1699, 3042, 3058, 3080, 3088, 3115, 3124, 3168, 3192
Zero-point energy: 3.879 eV
Entropy at 298.15 K (vibrations below 60 cm^-1 counted as 60): 422.5 J/(mol K)
Rotational constants (GHz): 1.226, 0.548, 0.461